**Bond lengths and angles (computed, isolated molecules, atoms numbered as in the SMILES, hydrogens last)**

O=S(=O)(Nc1cc[nH]n1)[C@@H]1CCC[C@@H]2C[C@H]21:

bond: length (Å)
O1=S2: 1.428
S2=O3: 1.427
S2-N4: 1.650
N4-C5: 1.404
C5:C6: 1.409
C6:C7: 1.376
C7:N8: 1.349
N8:N9: 1.348
S2-C10: 1.781
C10-C11: 1.571
C11-C12: 1.551
C12-C13: 1.568
C13-C14: 1.506
C14-C15: 1.507
C15-C16: 1.504
N9:C5: 1.327
C16-C10: 1.499
C16-C14: 1.502
N4-H17: 1.012
C6-H18: 1.073
C7-H19: 1.075
N8-H20: 1.002
C10-H21: 1.091
C11-H22: 1.090
C11-H23: 1.090
C12-H24: 1.090
C12-H25: 1.090
C13-H26: 1.090
C13-H27: 1.090
C14-H28: 1.086
C15-H29: 1.081
C15-H30: 1.081
C16-H31: 1.084

angle: value (degrees)
O1-S2-O3: 121.2
O1-S2-N4: 105.4
O1-S2-C10: 108.7
O3-S2-N4: 107.4
O3-S2-C10: 108.4
N4-S2-C10: 104.6
S2-N4-C5: 119.7
N4-C5-C6: 128.2
N4-C5-N9: 119.1
C6-C5-N9: 112.6
C5-C6-C7: 103.7
C6-C7-N8: 106.9
C7-N8-N9: 113.0
N8-N9-C5: 103.7

O=S(=O)(Nc1cc[nH]n1)[C@@H]1CCC[C@H]2C[C@@H]21:

bond: length (Å)
O1=S2: 1.426
S2=O3: 1.428
S2-N4: 1.647
N4-C5: 1.404
C5:C6: 1.409
C6:C7: 1.376
C7:N8: 1.349
N8:N9: 1.348
S2-C10: 1.774
C10-C11: 1.562
C11-C12: 1.552
C12-C13: 1.570
C13-C14: 1.505
C14-C15: 1.504
C15-C16: 1.513
N9:C5: 1.326
C16-C10: 1.511
C16-C14: 1.498
N4-H17: 1.012
C6-H18: 1.073
C7-H19: 1.075
N8-H20: 1.002
C10-H21: 1.093
C11-H22: 1.089
C11-H23: 1.091
C12-H24: 1.090
C12-H25: 1.092
C13-H26: 1.090
C13-H27: 1.090
C14-H28: 1.083
C15-H29: 1.081
C15-H30: 1.081
C16-H31: 1.085

angle: value (degrees)
O1-S2-O3: 121.1
O1-S2-N4: 107.5
O1-S2-C10: 107.9
O3-S2-N4: 105.2
O3-S2-C10: 109.3
N4-S2-C10: 104.6
S2-N4-C5: 120.3
N4-C5-C6: 128.4
N4-C5-N9: 118.9
C6-C5-N9: 112.7
C5-C6-C7: 103.7
C6-C7-N8: 106.9
C7-N8-N9: 113.0
N8-N9-C5: 103.7

O=S(=O)(Nc1cc[nH]n1)[C@@H]1CCC[C@H]2C[C@H]21:

bond: length (Å)
O1=S2: 1.427
S2=O3: 1.427
S2-N4: 1.649
N4-C5: 1.403
C5:C6: 1.409
C6:C7: 1.376
C7:N8: 1.349
N8:N9: 1.348
S2-C10: 1.786
C10-C11: 1.528
C11-C12: 1.524
C12-C13: 1.525
C13-C14: 1.510
C14-C15: 1.502
C15-C16: 1.506
N9:C5: 1.327
C16-C10: 1.522
C16-C14: 1.507
N4-H17: 1.011
C6-H18: 1.073
C7-H19: 1.075
N8-H20: 1.002
C10-H21: 1.094
C11-H22: 1.091
C11-H23: 1.093
C12-H24: 1.093
C12-H25: 1.090
C13-H26: 1.092
C13-H27: 1.093
C14-H28: 1.081
C15-H29: 1.079
C15-H30: 1.081
C16-H31: 1.081

angle: value (degrees)
O1-S2-O3: 121.3
O1-S2-N4: 105.2
O1-S2-C10: 109.5
O3-S2-N4: 107.2
O3-S2-C10: 107.5
N4-S2-C10: 105.0
S2-N4-C5: 120.1
N4-C5-C6: 128.2
N4-C5-N9: 119.1
C6-C5-N9: 112.7
C5-C6-C7: 103.7
C6-C7-N8: 106.9
C7-N8-N9: 113.0
N8-N9-C5: 103.7